A distorted molecule: computed positions (Å) and forces (eV/Å, ±0.009); atoms in the order of the SMILES, hydrogens last

C#CC1=CCC1

Energy above the relaxed shape: 1.167 eV

{"atoms": ["C", "C", "C", "C", "C", "C", "H", "H", "H", "H", "H", "H"],
 "positions": [[0.535, -2.986, -0.537], [0.367, -1.701, -0.345], [0.185, -0.375, -0.025], [1.041, 0.679, 0.362], [-0.138, 1.686, 0.421], [-1.025, 0.523, -0.191], [0.582, -4.061, -0.755], [2.007, 0.731, 0.755], [-0.401, 2.078, 1.267], [0.002, 2.492, -0.367], [-1.435, 0.637, -1.143], [-1.933, 0.245, 0.441]],
 "forces": [[-0.986, 5.86, 0.768], [1.181, -8.357, -1.105], [1.478, 3.083, 0.072], [-3.995, -1.417, 0.062], [2.191, -1.986, -7.422], [-0.737, -0.341, 3.314], [0.011, 1.221, 0.224], [1.39, -0.055, 0.218], [-1.49, 2.019, 4.965], [-0.189, -0.628, 1.071], [-0.112, 0.395, -1.757], [1.257, 0.204, -0.41]]}